## Calculated electron affinities of radicals (isolated molecules, 298.15 K, from a machine-learned potential, ±0.02 eV)

radical: anion | electron affinity (eV)
C#Cc1ccnc([S])c1: C#Cc1ccnc([S-])c1 | 2.782
[C]#Cc1ccnc(S)c1: [C-]#Cc1ccnc(S)c1 | 3.734